# Reaction thermochemistry (computed, gas phase, 298.15 K, from a machine-learned potential, ±2 kJ/mol)

reaction	type	reaction enthalpy (kJ/mol)	ΔG (kJ/mol)	log10 K
CC=C(O)CCC + C=CC=C ⇌ CCCC1(O)CC=CCC1C	Diels-Alder reaction with 1,3-butadiene	-153.1	-85.5	15.0
CC=C(O)CCC + C ⇌ CC + CC=C(O)CC	exchange of groups with methane	12.7	10.1	-1.8
CC=C(O)CCC + O ⇌ CCCC(O)C(C)O	addition of water to the C=C bond	-28.6	22.9	-4.0
CC=C(O)CCC + Cl ⇌ CCCC(O)C(C)Cl	addition of hydrogen chloride to the C=C bond	-51.5	-3.0	0.5
NC1NC(=O)C1CCl + ClCl ⇌ NC1NC(=O)C1(Cl)CCl + Cl	chlorination of a saturated carbon	-119.8	-116.9	20.5
NC1NC(=O)C1CCl + O ⇌ NC1NC(=O)C1CO + Cl	exchange of chlorine for hydroxyl	15.0	18.9	-3.3
NC1NC(=O)C1CCl + ClCl ⇌ NC1NC(=O)C1C(Cl)Cl + Cl	chlorination of a saturated carbon	-109.4	-107.1	18.8
NC1NC(=O)C1CCl ⇌ C=C1C(=O)NC1N + Cl	loss of hydrogen chloride	68.1	23.4	-4.1
CC(=O)C1=CCCC1 + ClCl ⇌ O=C(CCl)C1=CCCC1 + Cl	chlorination of a saturated carbon	-102.3	-99.5	17.4
CC(=O)C1=CCCC1 + Br ⇌ CC(=O)C1(Br)CCCC1	addition of hydrogen bromide to the C=C bond	-50.9	-5.2	0.9
CC(=O)C1=CCCC1 + O ⇌ CC(O)(O)C1=CCCC1	hydration of the carbonyl group	-8.5	41.6	-7.3
CC(=O)C1=CCCC1 + CN ⇌ CN=C(C)C1=CCCC1 + O	imine formation with methylamine	-3.2	1.3	-0.2
CC#CC(C)(O)O + ClCl ⇌ CC#CC(O)(O)CCl + Cl	chlorination of a saturated carbon	-114.9	-112.4	19.7
CC#CC(C)(O)O + ClCl ⇌ CC(O)(O)C#CCCl + Cl	chlorination of a saturated carbon	-98.7	-95.4	16.7
CC#CC(C)(O)O + C ⇌ C#CC(C)(O)O + CC	exchange of groups with methane	31.7	32.9	-5.8
CC#CC(C)(O)O + [H][H] ⇌ CC=CC(C)(O)O	hydrogenation of the C#C bond to C=C	-178.3	-137.1	24.0